Heats of reaction (calculated, gas phase, 298.15 K, machine-learned potential, ±4 kJ/mol):

reaction: type, reaction enthalpy (kJ/mol)
- Clc1ccc2ccc(-c3ccccc3)cc2n1 + O[N+](=O)[O-] (nitric acid) ⇌ O=[N+]([O-])c1cc(Cl)nc2cc(-c3ccccc3)ccc12 + O (water): nitration of the aromatic ring with nitric acid, -100.3
- Clc1ccc2ccc(-c3ccccc3)cc2n1 + ClCl (chlorine) ⇌ Clc1ccc2cc(Cl)c(-c3ccccc3)cc2n1 + Cl (hydrogen chloride): chlorination of the aromatic ring, -112.5
- Clc1ccc2ccc(-c3ccccc3)cc2n1 + ClCl (chlorine) ⇌ Clc1ccc2c(Cl)cc(-c3ccccc3)cc2n1 + Cl (hydrogen chloride): chlorination of the aromatic ring, -121.4
- Clc1ccc2ccc(-c3ccccc3)cc2n1 + O[N+](=O)[O-] (nitric acid) ⇌ O=[N+]([O-])c1cc(-c2ccccc2)cc2nc(Cl)ccc12 + O (water): nitration of the aromatic ring with nitric acid, -110.7
- Clc1ccc2ccc(Br)cc2n1 + ClCl (chlorine) ⇌ Clc1ccc2cc(Cl)c(Br)cc2n1 + Cl (hydrogen chloride): chlorination of the aromatic ring, -110.9
- Clc1ccc2ccc(Br)cc2n1 + ClCl (chlorine) ⇌ Clc1ccc2ccc(Br)c(Cl)c2n1 + Cl (hydrogen chloride): chlorination of the aromatic ring, -105.3
- Clc1ccc2ccc(Br)cc2n1 + O[N+](=O)[O-] (nitric acid) ⇌ O=[N+]([O-])c1cc2ccc(Cl)nc2cc1Br + O (water): nitration of the aromatic ring with nitric acid, -92.7
- Clc1ccc2ccc(Br)cc2n1 + O[N+](=O)[O-] (nitric acid) ⇌ O=[N+]([O-])c1cc(Cl)nc2cc(Br)ccc12 + O (water): nitration of the aromatic ring with nitric acid, -97.4
- Clc1ccc2ccc(C3CC3)cc2n1 + ClCl (chlorine) ⇌ Clc1cc(Cl)c2ccc(C3CC3)cc2n1 + Cl (hydrogen chloride): chlorination of the aromatic ring, -121.6
- Clc1ccc2ccc(C3CC3)cc2n1 + ClCl (chlorine) ⇌ Clc1ccc2cc(Cl)c(C3CC3)cc2n1 + Cl (hydrogen chloride): chlorination of the aromatic ring, -119.4
- Clc1ccc2ccc(C3CC3)cc2n1 + ClCl (chlorine) ⇌ Clc1ccc2ccc(C3(Cl)CC3)cc2n1 + Cl (hydrogen chloride): chlorination of a saturated carbon, -116.9
- Clc1ccc2ccc(C3CC3)cc2n1 + ClCl (chlorine) ⇌ Clc1ccc2ccc(C3CC3Cl)cc2n1 + Cl (hydrogen chloride): chlorination of a saturated carbon, -116.9